## Calculated vibrations (gas phase, harmonic)

### CC(=O)COC(=O)OCc1ccc(C#N)cc1, C12H11NO4

Harmonic vibrations (cm^-1): 14, 22, 35, 44, 61, 104, 110, 140, 171, 199, 218, 273, 291, 328, 378, 406, 409, 422, 457, 502, 520, 548, 569, 638, 655, 694, 708, 760, 780, 812, 834, 856, 864, 871, 943, 979, 992, 1002, 1012, 1029, 1042, 1102, 1131, 1154, 1199, 1219, 1243, 1254, 1284, 1304, 1320, 1324, 1354, 1381, 1395, 1416, 1445, 1464, 1473, 1487, 1500, 1549, 1616, 1662, 1785, 1798, 2282, 3046, 3094, 3095, 3118, 3155, 3159, 3170, 3187, 3200, 3212, 3215
Zero-point energy: 133.6 kcal/mol
Entropy at 298.15 K (vibrations below 60 cm^-1 counted as 60): 539.3 J/(mol K)
Rotational constants (GHz): 0.728, 0.277, 0.226

### CC(=O)COC(=O)OCc1ccc(Cl)cc1, C11H11ClO4

Harmonic vibrations (cm^-1): 18, 30, 34, 49, 57, 96, 105, 126, 192, 218, 274, 286, 321, 336, 369, 405, 415, 433, 456, 500, 571, 642, 657, 672, 698, 742, 798, 821, 830, 843, 862, 868, 938, 967, 971, 986, 1012, 1036, 1040, 1106, 1118, 1126, 1173, 1198, 1214, 1246, 1286, 1308, 1318, 1326, 1350, 1392, 1408, 1420, 1442, 1466, 1477, 1487, 1500, 1533, 1624, 1648, 1793, 1808, 3044, 3066, 3093, 3114, 3126, 3154, 3168, 3182, 3198, 3213, 3215
Zero-point energy: 128.7 kcal/mol
Entropy at 298.15 K (vibrations below 60 cm^-1 counted as 60): 533.7 J/(mol K)
Rotational constants (GHz): 1.289, 0.172, 0.164

### CC(=O)COC(=O)OCc1cccs1, C9H10O4S

Harmonic vibrations (cm^-1): 26, 34, 42, 60, 68, 106, 128, 170, 204, 262, 303, 331, 356, 405, 457, 487, 545, 571, 624, 671, 698, 712, 722, 764, 801, 831, 857, 867, 876, 925, 935, 972, 1007, 1028, 1067, 1099, 1104, 1167, 1205, 1217, 1263, 1305, 1324, 1326, 1391, 1400, 1406, 1419, 1466, 1473, 1476, 1487, 1494, 1578, 1792, 1807, 3045, 3066, 3096, 3116, 3125, 3157, 3168, 3218, 3232, 3255
Zero-point energy: 113.8 kcal/mol
Entropy at 298.15 K (vibrations below 60 cm^-1 counted as 60): 501.8 J/(mol K)
Rotational constants (GHz): 1.792, 0.263, 0.251

### CC(=O)NCOC(=O)OC[S@@](C)=O, C6H11NO5S

Harmonic vibrations (cm^-1): 37, 70, 84, 98, 104, 113, 119, 182, 204, 229, 248, 280, 314, 352, 359, 413, 452, 505, 574, 600, 620, 644, 649, 702, 714, 784, 857, 898, 911, 952, 998, 1004, 1017, 1064, 1102, 1126, 1150, 1185, 1216, 1283, 1295, 1335, 1341, 1345, 1399, 1439, 1450, 1470, 1483, 1485, 1494, 1495, 1544, 1765, 1838, 3036, 3055, 3092, 3128, 3135, 3143, 3161, 3168, 3171, 3202, 3626
Zero-point energy: 116.2 kcal/mol
Entropy at 298.15 K (vibrations below 60 cm^-1 counted as 60): 496.9 J/(mol K)
Rotational constants (GHz): 0.899, 0.687, 0.497